**Calculated conformers (isolated molecules, atoms numbered as in the SMILES, hydrogens last, from a machine-learned potential, ±0.004 eV)**

**FC(F)(F)Oc1cnco1**

conformer: shape | relative energy (eV)
- 1: F1-C2-O5-C6 -180°; C2-O5-C6-C7 0° | 0.000
- 2: F1-C2-O5-C6 -180°; C2-O5-C6-C7 -180° | 0.070

**O=[N+]([O-])[C@@H]1CCC[C@@H]2ONC[C@@H]2[C@@H]1OCc1nnno1**

- 1: O1-N2-C4-C5 -148°; C12-C13-O14-C15 133°; C13-O14-C15-C16 -76°; O14-C15-C16-N17 92° | 0.000
- 2: O1-N2-C4-C5 -148°; C12-C13-O14-C15 109°; C13-O14-C15-C16 76°; O14-C15-C16-N17 -96° | 0.048
- 3: O1-N2-C4-C5 33°; C12-C13-O14-C15 109°; C13-O14-C15-C16 77°; O14-C15-C16-N17 99° | 0.090
- 4: O1-N2-C4-C5 -158°; C12-C13-O14-C15 176°; C13-O14-C15-C16 -57°; O14-C15-C16-N17 91° | 0.164
- 5: O1-N2-C4-C5 24°; C12-C13-O14-C15 92°; C13-O14-C15-C16 75°; O14-C15-C16-N17 -13° | 0.256

**O=[N+]([O-])[C@@H]1CCC[C@@H]2ONC[C@H]2[C@@H]1OCc1nnno1**

- 1: O1-N2-C4-C5 -158°; C12-C13-O14-C15 145°; C13-O14-C15-C16 -80°; O14-C15-C16-N17 9° | 0.000
- 2: O1-N2-C4-C5 53°; C12-C13-O14-C15 158°; C13-O14-C15-C16 -69°; O14-C15-C16-N17 109° | 0.041
- 3: O1-N2-C4-C5 53°; C12-C13-O14-C15 158°; C13-O14-C15-C16 -73°; O14-C15-C16-N17 96° | 0.042
- 4: O1-N2-C4-C5 53°; C12-C13-O14-C15 157°; C13-O14-C15-C16 -75°; O14-C15-C16-N17 94° | 0.043
- 5: O1-N2-C4-C5 55°; C12-C13-O14-C15 134°; C13-O14-C15-C16 75°; O14-C15-C16-N17 -85° | 0.064